Tautomeric equilibria, computed (gas phase, 298.15 K, machine-learned potential, ±0.04 eV)

tautomer A	tautomer B	ΔH (A to B) (eV)	ΔG (A to B) (eV)
C[Si](C)(C)C1(CCO)CCC(NC(=O)NC2CCCOCC2)C1	C[Si](C)(C)C1(CCO)CCC(NC(O)=NC2CCCOCC2)C1	0.907	0.850
C[Si](C)(C)C1(CCO)CCC(NC(=O)NC2CCCOCC2)C1	C[Si](C)(C)C1(CCO)CCC(N=C(O)NC2CCCOCC2)C1	0.839	0.821
C[Si](C)(C)C1(NC(=O)c2nc(S)no2)CC2CCCNC2C1	C[Si](C)(C)C1(N=C(O)c2nc(S)no2)CC2CCCNC2C1	0.423	0.444
C[Si](C)(C)C1(NC(=O)c2nc(S)no2)CC2CCCNC2C1	C[Si](C)(C)C1(NC(=O)c2nc(=S)[nH]o2)CC2CCCNC2C1	0.602	0.608
C[Si](C)(C)C1(NC(=O)c2nc(S)no2)CC2CCCNC2C1	C[Si](C)(C)C1(N=C(O)c2nc(=S)[nH]o2)CC2CCCNC2C1	1.197	1.211
C[Si](C)(C)C1(S(=O)(=O)NC=O)CC(NO)CCS1	C[Si](C)(C)C1(S(=O)(=O)N=CO)CC(NO)CCS1	0.225	0.283
C[Si](C)(C)C1CC(NC(=O)c2ccno2)CC1CC(=O)C1CCC1	C[Si](C)(C)C1CC(N=C(O)c2ccno2)CC1CC(O)=C1CCC1	1.163	1.170
C[Si](C)(C)C1CC(NC(=O)c2ccno2)CC1CC(=O)C1CCC1	C[Si](C)(C)C1CC(NC(=O)c2ccno2)CC1CC(O)=C1CCC1	0.566	0.518
C[Si](C)(C)C1CC(NC(=O)c2ccno2)CC1CC(=O)C1CCC1	C[Si](C)(C)C1CC(N=C(O)c2ccno2)CC1C=C(O)C1CCC1	1.165	1.162
C[Si](C)(C)C1CC(NC(=O)c2ccno2)CC1CC(=O)C1CCC1	C[Si](C)(C)C1CC(NC(=O)c2ccno2)CC1C=C(O)C1CCC1	0.486	0.465
C[Si](C)(C)C1CCC(Cc2cnccn2)NC1	C[Si](C)(C)C1CCC(C=C2C=NC=CN2)NC1	0.753	0.746